Proton affinities of C=Cc1ccc(O)nn1 (computed, isolated molecules, 298.15 K, ±0.5 kcal/mol)

ion formed	atom	proton affinity (kcal/mol)
C=Cc1ccc(O)n[nH+]1	N	222.9
C=Cc1ccc(O)[nH+]n1	N	218.7
C=Cc1ccc([OH2+])nn1	O	169.6